**Calculated reaction thermochemistry (isolated molecules, 298.15 K, ±0.03 eV)**

reaction: type; reaction enthalpy (eV)
CN(C)c1ccnc(CN)n1 + chlorine, ClCl ⇌ CN(C)c1cc(Cl)nc(CN)n1 + hydrogen chloride, Cl: chlorination of the aromatic ring; -1.375
CN(C)c1ccnc(CN)n1 + chlorine, ClCl ⇌ CN(CCl)c1ccnc(CN)n1 + hydrogen chloride, Cl: chlorination of a saturated carbon; -1.375
CC(C)C(C)CCF + chlorine, ClCl ⇌ CC(CCF)C(C)(C)Cl + hydrogen chloride, Cl: chlorination of a saturated carbon; -1.450
CC(C)C(C)CCF + methane, C ⇌ CCC(C)C + CCCF: exchange of groups with methane; 0.096
COc1ccc(OC(=O)CC(=O)O)cc1 + chlorine, ClCl ⇌ COc1ccc(OC(=O)CC(=O)O)cc1Cl + hydrogen chloride, Cl: chlorination of the aromatic ring; -1.178
COc1ccc(OC(=O)CC(=O)O)cc1 + water, O ⇌ COc1ccc(O)cc1 + malonic acid, O=C(O)CC(=O)O: hydrolysis of the C(=O)-O bond; -0.019
CC(O)(C#N)c1ccc(C#N)cc1 + nitric acid, O[N+](=O)[O-] ⇌ CC(O)(C#N)c1ccc(C#N)cc1[N+](=O)[O-] + water, O: nitration of the aromatic ring with nitric acid; -0.951
CC(O)(C#N)c1ccc(C#N)cc1 + chlorine, ClCl ⇌ N#Cc1ccc(C(O)(C#N)CCl)cc1 + hydrogen chloride, Cl: chlorination of a saturated carbon; -1.147
CN(CCl)C(=O)CC=O + water, O ⇌ CNCCl + O=CCC(=O)O: hydrolysis of the C(=O)-N bond; 0.122
CN(CCl)C(=O)CC=O + chlorine, ClCl ⇌ O=CCC(=O)N(CCl)CCl + hydrogen chloride, Cl: chlorination of a saturated carbon; -1.248
FC(F)(F)c1nc(C2CC2)c[nH]1 + nitric acid, O[N+](=O)[O-] ⇌ O=[N+]([O-])c1[nH]c(C(F)(F)F)nc1C1CC1 + water, O: nitration of the aromatic ring with nitric acid; -1.275
FC(F)(F)c1nc(C2CC2)c[nH]1 + chlorine, ClCl ⇌ FC(F)(F)c1nc(C2CC2Cl)c[nH]1 + hydrogen chloride, Cl: chlorination of a saturated carbon; -1.313